## Electron affinities of radicals (computed, isolated molecules, 298.15 K, ±0.5 kcal/mol)

radical                             anion                                electron affinity (kcal/mol)
[CH2]C(=O)N1CCC(C(=O)O)C1           [CH2-]C(=O)N1CCC(C(=O)O)C1           49.2
CC(=O)N1CC[C](C(=O)O)C1             CC(=O)N1CC[C-](C(=O)O)C1             47.2
CC(=O)N1CCC(C([O])=O)C1             CC(=O)N1CCC(C(=O)[O-])C1             88.6
COC(=O)[C]1CCC(C)CC1                COC(=O)[C-]1CCC(C)CC1                33.6
[O]P(=O)(O)Oc1cccc(-c2ccc(F)cc2)c1  O=P([O-])(O)Oc1cccc(-c2ccc(F)cc2)c1  109.8
CCC([O])OC                          CCC([O-])OC                          54.5
[NH]CC=CC(F)C=O                     [NH-]CC=CC(F)C=O                     29.4
NCC=C[C](F)C=O                      NCC=C[C-](F)C=O                      45.1